## Computed bond lengths and angles (isolated molecules, atoms numbered as in the SMILES, hydrogens last)

### C=CCC/N=C\CC(C)=O

| bond | length (Å) |
| --- | --- |
| C1=C2 | 1.333 |
| C2-C3 | 1.496 |
| C3-C4 | 1.531 |
| C4-N5 | 1.453 |
| N5=C6 | 1.269 |
| C6-C7 | 1.516 |
| C7-C8 | 1.521 |
| C8-C9 | 1.504 |
| C8=O10 | 1.210 |

| angle | value (degrees) |
| --- | --- |
| C1-C2-C3 | 124.2 |
| C2-C3-C4 | 112.3 |
| C3-C4-N5 | 109.0 |
| C4-N5-C6 | 120.7 |
| N5-C6-C7 | 128.1 |
| C6-C7-C8 | 112.0 |
| C7-C8-C9 | 116.6 |
| C7-C8-O10 | 121.0 |
| C9-C8-O10 | 122.4 |

### C=CCC/N=C\COC

| bond | length (Å) |
| --- | --- |
| C1=C2 | 1.332 |
| C2-C3 | 1.496 |
| C3-C4 | 1.532 |
| C4-N5 | 1.453 |
| N5=C6 | 1.268 |
| C6-C7 | 1.507 |
| C7-O8 | 1.407 |
| O8-C9 | 1.408 |

| angle | value (degrees) |
| --- | --- |
| C1-C2-C3 | 124.5 |
| C2-C3-C4 | 112.3 |
| C3-C4-N5 | 109.4 |
| C4-N5-C6 | 119.1 |
| N5-C6-C7 | 128.0 |
| C6-C7-O8 | 107.3 |
| C7-O8-C9 | 111.4 |

### C=CCC/N=C\N

| bond | length (Å) |
| --- | --- |
| C1=C2 | 1.332 |
| C2-C3 | 1.495 |
| C3-C4 | 1.524 |
| C4-N5 | 1.454 |
| N5=C6 | 1.272 |
| C6-N7 | 1.377 |

| angle | value (degrees) |
| --- | --- |
| C1-C2-C3 | 124.2 |
| C2-C3-C4 | 112.0 |
| C3-C4-N5 | 110.2 |
| C4-N5-C6 | 116.6 |
| N5-C6-N7 | 127.3 |